## Bond strengths, calculated (gas phase, 298.15 K, some bonds left out, machine-learned potential, ±0.5 kcal/mol)

### O=C(Nc1ccncc1O)c1nnno1

bond: radicals formed, bond dissociation enthalpy (kcal/mol)
C-N: O=[C]c1nnno1 + [NH]c1ccncc1O, 87.8
C-N: [NH]C(=O)c1nnno1 + Oc1[c]ccnc1, 117.4
C-O: O=C(Nc1[c]cncc1)c1nnno1 + [OH], 112.9
N-H: O=C([N]c1ccncc1O)c1nnno1 + [H], 98.4
C-H: O=C(Nc1[c]cncc1O)c1nnno1 + [H], 113.5
C-H: O=C(Nc1c[c]ncc1O)c1nnno1 + [H], 108.8
C-H: O=C(Nc1ccn[c]c1O)c1nnno1 + [H], 106.7
O-H: [O]c1cnccc1NC(=O)c1nnno1 + [H], 83.8

### c1cc(C2CC2)ncn1

C-C: [c]1ccncn1 + [CH]1CC1, 111.5
C-H: [c]1cc(C2CC2)ncn1 + [H], 106.8
C-H: [c]1cncnc1C1CC1 + [H], 113.9
C-H: c1cc([C]2CC2)ncn1 + [H], 102.4
C-H: [CH]1CC1c1ccncn1 + [H], 109.2
C-H: [c]1nccc(C2CC2)n1 + [H], 108.3

### C=CCC(C=C)SC=CC1CCC1

C-C: [CH]=C + [CH2]C(C=C)SC=CC1CCC1, 100.3
C-C: [CH2]C=C + C=C[CH]SC=CC1CCC1, 57.6
C-C: C=CC[CH]SC=CC1CCC1 + [CH]=C, 94.6
C-S: C=C[CH]CC=C + [S]C=CC1CCC1, 52.7
C-S: C=CCC([S])C=C + [CH]=CC1CCC1, 87.4
C-C: [CH]=CSC(C=C)CC=C + [CH]1CCC1, 102.9
C-H: [CH]=CCC(C=C)SC=CC1CCC1 + [H], 111.6
C-H: C=[C]CC(C=C)SC=CC1CCC1 + [H], 108.3
C-H: C=C[CH]C(C=C)SC=CC1CCC1 + [H], 85.6
C-H: C=CC[C](C=C)SC=CC1CCC1 + [H], 81.1
C-H: C=[C]C(CC=C)SC=CC1CCC1 + [H], 108.8
C-H: [CH]=CC(CC=C)SC=CC1CCC1 + [H], 110.9
C-H: C=CCC(C=C)S[C]=CC1CCC1 + [H], 103.3
C-H: C=CCC(C=C)SC=[C]C1CCC1 + [H], 107.3
C-H: C=CCC(C=C)SC=C[C]1CCC1 + [H], 82.8
C-H: C=CCC(C=C)SC=CC1[CH]CC1 + [H], 100.7
C-H: C=CCC(C=C)SC=CC1C[CH]C1 + [H], 100.3

### CC(=O)OC1CCC(O)C1

C-C: [CH3] + O=[C]OC1CCC(O)C1, 93.4
C-O: C[C]=O + [O]C1CCC(O)C1, 98.7
C-O: CC([O])=O + OC1C[CH]CC1, 88.3
C-O: CC(=O)OC1C[CH]CC1 + [OH], 93.3
C-H: [CH2]C(=O)OC1CCC(O)C1 + [H], 98.8
C-H: CC(=O)O[C]1CCC(O)C1 + [H], 96.8
C-H: CC(=O)OC1[CH]CC(O)C1 + [H], 98.2
C-H: CC(=O)OC1C[CH]C(O)C1 + [H], 98.1
C-H: CC(=O)OC1CC[C](O)C1 + [H], 94.4
O-H: CC(=O)OC1CCC([O])C1 + [H], 105.0
C-H: CC(=O)OC1[CH]C(O)CC1 + [H], 97.7

### CC(=O)NCNC(=O)OCCO

C-C: [CH3] + O=[C]NCNC(=O)OCCO, 89.5
C-N: C[C]=O + [NH]CNC(=O)OCCO, 98.1
C-N: CC([NH])=O + [CH2]NC(=O)OCCO, 93.1
C-N: [CH2]NC(C)=O + [NH]C(=O)OCCO, 94.2
C-N: CC(=O)NC[NH] + O=[C]OCCO, 104.2
C-O: CC(=O)NCN[C]=O + [O]CCO, 100.0
C-O: CC(=O)NCNC([O])=O + [CH2]CO, 91.0
C-C: [CH2]OC(=O)NCNC(C)=O + [CH2]O, 87.1
C-O: [CH2]COC(=O)NCNC(C)=O + [OH], 95.6
C-H: [CH2]C(=O)NCNC(=O)OCCO + [H], 98.4
N-H: CC(=O)[N]CNC(=O)OCCO + [H], 109.7
C-H: CC(=O)N[CH]NC(=O)OCCO + [H], 95.8
N-H: CC(=O)NC[N]C(=O)OCCO + [H], 107.0
C-H: CC(=O)NCNC(=O)O[CH]CO + [H], 99.1
C-H: CC(=O)NCNC(=O)OC[CH]O + [H], 90.3
O-H: CC(=O)NCNC(=O)OCC[O] + [H], 106.5

### CN=Cc1ccc(C#N)cc1

C-N: [CH3] + [N]=Cc1ccc(C#N)cc1, 77.2
C-C: [CH]=NC + N#Cc1cc[c]cc1, 106.1
C-C: CN=Cc1cc[c]cc1 + [C]#N, 133.7
C-H: [CH2]N=Cc1ccc(C#N)cc1 + [H], 83.8
C-H: CN=[C]c1ccc(C#N)cc1 + [H], 97.8
C-H: CN=Cc1[c]cc(C#N)cc1 + [H], 113.7
C-H: CN=Cc1c[c]c(C#N)cc1 + [H], 114.4

### C=Cc1cc(S)cc(CO)n1

C-C: [CH]=C + OCc1cc(S)c[c]n1, 113.7
C-S: C=Cc1c[c]cc(CO)n1 + [SH], 88.2
C-C: C=Cc1cc(S)c[c]n1 + [CH2]O, 97.3
C-O: [CH2]c1cc(S)cc(C=C)n1 + [OH], 85.1
C-H: [CH]=Cc1cc(S)cc(CO)n1 + [H], 111.6
C-H: C=[C]c1cc(S)cc(CO)n1 + [H], 106.0
C-H: C=Cc1[c]c(S)cc(CO)n1 + [H], 114.0
S-H: C=Cc1cc([S])cc(CO)n1 + [H], 84.5
C-H: C=Cc1cc(S)[c]c(CO)n1 + [H], 113.9
C-H: C=Cc1cc(S)cc([CH]O)n1 + [H], 80.0
O-H: C=Cc1cc(S)cc(C[O])n1 + [H], 106.2

### CC(N=[N+]=[N-])C(N)=O

C-C: [CH3] + [N-]=[N+]=N[CH]C(N)=O, 77.7
C-N: C[CH]C(N)=O + [N]=[N+]=[N-], 67.0
C-C: C[CH]N=[N+]=[N-] + N[C]=O, 78.1
C-N: CC([C]=O)N=[N+]=[N-] + [NH2], 100.8
C-H: [CH2]C(N=[N+]=[N-])C(N)=O + [H], 103.2
C-H: C[C](N=[N+]=[N-])C(N)=O + [H], 83.3
N-H: CC(N=[N+]=[N-])C([NH])=O + [H], 114.7